Acidities (calculated, gas phase, 298.15 K, machine-learned potential, ±0.6 kcal/mol):

**CC(=O)NCOc1cccc(OC(C)=O)c1**

| ion formed | atom | deprotonation enthalpy (kcal/mol) |
| --- | --- | --- |
| CC(=O)[N-]COc1cccc(OC(C)=O)c1 | N | 347.3 |
| [CH2-]C(=O)Oc1cccc(OCNC(C)=O)c1 | C | 360.5 |
| [CH2-]C(=O)NCOc1cccc(OC(C)=O)c1 | C | 363.6 |

**CC(=O)NCOc1cccc(S(C)(=O)=O)c1**

| ion formed | atom | deprotonation enthalpy (kcal/mol) |
| --- | --- | --- |
| CC(=O)[N-]COc1cccc(S(C)(=O)=O)c1 | N | 339.2 |
| [CH2-]C(=O)NCOc1cccc(S(C)(=O)=O)c1 | C | 354.7 |
| [CH2-]S(=O)(=O)c1cccc(OCNC(C)=O)c1 | C | 363.6 |

**CC(=O)NCOc1cccc(S)c1**

| ion formed | atom | deprotonation enthalpy (kcal/mol) |
| --- | --- | --- |
| CC(=O)NCOc1cccc([S-])c1 | S | 336.8 |
| CC(=O)[N-]COc1cccc(S)c1 | N | 346.1 |
| [CH2-]C(=O)NCOc1cccc(S)c1 | C | 363.0 |